Bond lengths and angles (computed, gas phase, atoms numbered as in the SMILES, hydrogens last)

**COC(=O)C/C=C\CC(C)C**

bond: length (Å)
- C1-O2: 1.432
- O2-C3: 1.344
- C3=O4: 1.204
- C3-C5: 1.510
- C5-C6: 1.497
- C6=C7: 1.335
- C7-C8: 1.498
- C8-C9: 1.536
- C9-C10: 1.523
- C9-C11: 1.523

angle: value (degrees)
- C1-O2-C3: 114.3
- O2-C3-O4: 123.4
- O2-C3-C5: 111.0
- O4-C3-C5: 125.6
- C3-C5-C6: 112.0
- C5-C6-C7: 125.5
- C6-C7-C8: 127.3
- C7-C8-C9: 112.9
- C8-C9-C10: 111.2
- C8-C9-C11: 110.0
- C10-C9-C11: 110.7

**COC(=O)C/C=C/CC(F)(F)F**

bond: length (Å)
- C1-O2: 1.433
- O2-C3: 1.342
- C3=O4: 1.203
- C3-C5: 1.509
- C5-C6: 1.493
- C6=C7: 1.331
- C7-C8: 1.496
- C8-C9: 1.507
- C9-F10: 1.337
- C9-F11: 1.341
- C9-F12: 1.339

angle: value (degrees)
- C1-O2-C3: 114.4
- O2-C3-O4: 123.7
- O2-C3-C5: 110.8
- O4-C3-C5: 125.5
- C3-C5-C6: 112.4
- C5-C6-C7: 123.5
- C6-C7-C8: 123.2
- C7-C8-C9: 112.5
- C8-C9-F10: 112.2
- C8-C9-F11: 111.7
- C8-C9-F12: 111.2
- F10-C9-F11: 107.1
- F10-C9-F12: 107.2
- F11-C9-F12: 107.1

**COC(=O)C/C=C\CC(F)(F)F**

bond: length (Å)
- C1-O2: 1.433
- O2-C3: 1.340
- C3=O4: 1.205
- C3-C5: 1.508
- C5-C6: 1.508
- C6=C7: 1.334
- C7-C8: 1.499
- C8-C9: 1.506
- C9-F10: 1.340
- C9-F11: 1.338
- C9-F12: 1.339

angle: value (degrees)
- C1-O2-C3: 114.4
- O2-C3-O4: 123.7
- O2-C3-C5: 111.7
- O4-C3-C5: 124.6
- C3-C5-C6: 109.7
- C5-C6-C7: 124.9
- C6-C7-C8: 125.0
- C7-C8-C9: 112.2
- C8-C9-F10: 112.1
- C8-C9-F11: 111.3
- C8-C9-F12: 111.8
- F10-C9-F11: 107.2
- F10-C9-F12: 107.1
- F11-C9-F12: 107.1

**COC(=O)C/C=C/CC1CC1**

bond: length (Å)
- C1-O2: 1.431
- O2-C3: 1.344
- C3=O4: 1.204
- C3-C5: 1.509
- C5-C6: 1.494
- C6=C7: 1.332
- C7-C8: 1.497
- C8-C9: 1.509
- C9-C10: 1.500
- C10-C11: 1.506
- C11-C9: 1.502

angle: value (degrees)
- C1-O2-C3: 114.3
- O2-C3-O4: 123.4
- O2-C3-C5: 110.8
- O4-C3-C5: 125.8
- C3-C5-C6: 112.6
- C5-C6-C7: 123.6
- C6-C7-C8: 124.4
- C7-C8-C9: 111.7
- C8-C9-C10: 119.7
- C8-C9-C11: 119.2
- C10-C9-C11: 60.2
- C9-C10-C11: 59.9
- C10-C11-C9: 59.8

**COC(=O)C/C=C\CC1CC1**

bond: length (Å)
- C1-O2: 1.432
- O2-C3: 1.345
- C3=O4: 1.204
- C3-C5: 1.508
- C5-C6: 1.505
- C6=C7: 1.335
- C7-C8: 1.498
- C8-C9: 1.511
- C9-C10: 1.500
- C10-C11: 1.507
- C11-C9: 1.500

angle: value (degrees)
- C1-O2-C3: 114.3
- O2-C3-O4: 123.5
- O2-C3-C5: 111.4
- O4-C3-C5: 125.1
- C3-C5-C6: 109.2
- C5-C6-C7: 126.3
- C6-C7-C8: 127.6
- C7-C8-C9: 111.4
- C8-C9-C10: 119.4
- C8-C9-C11: 118.8
- C10-C9-C11: 60.3
- C9-C10-C11: 59.8
- C10-C11-C9: 59.9

**COC(=O)C/C=C/CC=[N+]=[N-]**

bond: length (Å)
- C1-O2: 1.432
- O2-C3: 1.343
- C3=O4: 1.204
- C3-C5: 1.509
- C5-C6: 1.494
- C6=C7: 1.332
- C7-C8: 1.501
- C8-C9: 1.503
- C9=N10: 1.295
- N10=N11: 1.142

angle: value (degrees)
- C1-O2-C3: 114.5
- O2-C3-O4: 123.6
- O2-C3-C5: 110.7
- O4-C3-C5: 125.7
- C3-C5-C6: 112.5
- C5-C6-C7: 123.7
- C6-C7-C8: 123.6
- C7-C8-C9: 111.9
- C8-C9-N10: 120.2
- C9-N10-N11: 178.8